Effects of one substituent (computed, isolated molecules, 298.15 K, ±2 kJ/mol)

**Bond dissociation enthalpy**

| substituent | molecule | product | bond dissociation enthalpy (kJ/mol) |
| --- | --- | --- | --- |
| carboxy | O=CCC(O)CC(=O)O | [CH2]C=O + O=C(O)C[CH]O | 335 |
| nitro | O=CCC(O)C[N+](=O)[O-] | [CH2]C=O + O=[N+]([O-])C[CH]O | 330 |
| cyano | N#CCC(O)CC=O | N#CC[CH]O + [CH2]C=O | 347 |
| aminomethyl | NCCC(O)CC=O | NCC[CH]O + [CH2]C=O | 326 |
| hydroxy | O=CCC(O)CO | [CH2]C=O + O[CH]CO | 340 |
| acetyl | CC(=O)CC(O)CC=O | CC(=O)C[CH]O + [CH2]C=O | 335 |
| cyclopropyl | O=CCC(O)CC1CC1 | [CH2]C=O + O[CH]CC1CC1 | 340 |
| ethynyl | C#CCC(O)CC=O | C#CC[CH]O + [CH2]C=O | 344 |
| H | CC(O)CC=O | C[CH]O + [CH2]C=O | 342 |
| ethyl | CCCC(O)CC=O | CCC[CH]O + [CH2]C=O | 342 |
| acetamido | CC(=O)NCC(O)CC=O | CC(=O)NC[CH]O + [CH2]C=O | 333 |
| acetoxy | CC(=O)OCC(O)CC=O | CC(=O)OC[CH]O + [CH2]C=O | 320 |
| phenyl | O=CCC(O)Cc1ccccc1 | [CH2]C=O + O[CH]Cc1ccccc1 | 342 |
| methylthio | CSCC(O)CC=O | CSC[CH]O + [CH2]C=O | 330 |
| methylsulfonyl | CS(=O)(=O)CC(O)CC=O | CS(=O)(=O)C[CH]O + [CH2]C=O | 328 |
| methyl | CCC(O)CC=O | CC[CH]O + [CH2]C=O | 344 |
| hydroxymethyl | O=CCC(O)CCO | [CH2]C=O + O[CH]CCO | 334 |
| trifluoromethyl | O=CCC(O)CC(F)(F)F | [CH2]C=O + O[CH]CC(F)(F)F | 339 |
| fluoro | O=CCC(O)CF | [CH2]C=O + O[CH]CF | 338 |
| formyl | O=CCC(O)CC=O | [CH2]C=O + O=CC[CH]O | 336 |

| substituent | molecule | product | bond dissociation enthalpy (kJ/mol) |
| --- | --- | --- | --- |
| acetoxy | CCCCOC(C)=O | CC[CH]COC(C)=O + [H] | 419 |
| methylsulfonyl | CCCCS(C)(=O)=O | CC[CH]CS(C)(=O)=O + [H] | 408 |
| bromo | CCCCBr | CC[CH]CBr + [H] | 402 |
| dimethylamino | CCCCN(C)C | CC[CH]CN(C)C + [H] | 412 |
| acetyl | CCCCC(C)=O | CC[CH]CC(C)=O + [H] | 417 |
| methoxycarbonyl | CCCCC(=O)OC | CC[CH]CC(=O)OC + [H] | 416 |
| methoxy | CCCCOC | CC[CH]COC + [H] | 419 |
| formyl | CCCCC=O | CC[CH]CC=O + [H] | 414 |
| trifluoromethyl | CCCCC(F)(F)F | CC[CH]CC(F)(F)F + [H] | 418 |
| acetamido | CCCCNC(C)=O | CC[CH]CNC(C)=O + [H] | 417 |
| mercapto | CCCCS | CC[CH]CS + [H] | 409 |
| fluoro | CCCCF | CC[CH]CF + [H] | 418 |
| cyano | CCCCC#N | CC[CH]CC#N + [H] | 420 |
| H | CCCC | C[CH]CC + [H] | 413 |
| methylthio | CCCCSC | CC[CH]CSC + [H] | 408 |
| carboxy | CCCCC(=O)O | CC[CH]CC(=O)O + [H] | 416 |
| isopropyl | CCCCC(C)C | CC[CH]CC(C)C + [H] | 412 |
| ethynyl | C#CCCCC | C#CC[CH]CC + [H] | 418 |
| chloro | CCCCCl | CC[CH]CCl + [H] | 410 |
| cyclopropyl | CCCCC1CC1 | CC[CH]CC1CC1 + [H] | 416 |

**Exchange of bromine for chlorine with Cl**

| substituent | molecule | product | reaction enthalpy (kJ/mol) |
| --- | --- | --- | --- |
| cyclopropyl | OCCC(Br)CC1CC1 | OCCC(Cl)CC1CC1 + Br | 8 |
| fluoro | OCCC(Br)CF | OCCC(Cl)CF + Br | 10 |
| ethyl | CCCC(Br)CCO | CCCC(Cl)CCO + Br | 9 |
| tert-butyl | CC(C)(C)CC(Br)CCO | CC(C)(C)CC(Cl)CCO + Br | 7 |
| H | CC(Br)CCO | CC(Cl)CCO + Br | 8 |
| propynyl | CC#CCC(Br)CCO | CC#CCC(Cl)CCO + Br | 8 |
| 4-methoxyphenyl | COc1ccc(CC(Br)CCO)cc1 | COc1ccc(CC(Cl)CCO)cc1 + Br | 9 |
| 4-(trifluoromethyl)phenyl | OCCC(Br)Cc1ccc(C(F)(F)F)cc1 | OCCC(Cl)Cc1ccc(C(F)(F)F)cc1 + Br | 8 |
| benzyl | OCCC(Br)CCc1ccccc1 | OCCC(Cl)CCc1ccccc1 + Br | 15 |